Calculated geometry and vibrations (gas phase, Å, at the energy minimum):

Cc1ccc(O)c(NCc2ccno2)c1[Si](C)(C)C, C14H20N2O2Si:

Frequencies (harmonic, cm-1): 24, 35, 38, 56, 82, 112, 122, 135, 142, 150, 165, 185, 202, 218, 222, 256, 260, 264, 300, 310, 317, 344, 379, 401, 408, 472, 514, 545, 607, 625, 637, 642, 657, 677, 684, 691, 704, 729, 752, 768, 776, 786, 810, 837, 848, 856, 864, 866, 901, 910, 916, 933, 960, 965, 1017, 1024, 1042, 1046, 1059, 1120, 1164, 1190, 1212, 1226, 1247, 1267, 1280, 1290, 1292, 1299, 1301, 1345, 1364, 1411, 1420, 1430, 1459, 1461, 1464, 1467, 1472, 1481, 1489, 1501, 1506, 1510, 1516, 1525, 1633, 1643, 1649, 3001, 3020, 3028, 3031, 3045, 3068, 3092, 3105, 3106, 3112, 3114, 3120, 3128, 3139, 3174, 3208, 3254, 3289, 3577, 3659
Zero-point energy: 200.4 kcal/mol
Entropy at 298.15 K (vibrations below 60 cm^-1 counted as 60): 612.3 J/(mol K)
Rotational constants (GHz): 0.508, 0.233, 0.177

39
Cc1ccc(O)c(NCc2ccno2)c1[Si](C)(C)C C14H20N2O2Si
H 2.14 3.22 5.02
C -1.17 -1.94 -3.01
C 1.80 -2.08 0.10
H -1.51 2.29 -3.06
H -0.19 1.21 -3.50
H -3.26 -0.51 -1.07
C 1.00 -0.93 -0.03
H 2.77 -1.24 1.44
O -0.16 1.26 4.07
C -1.17 1.26 -3.02
H 0.52 2.56 -0.64
H -2.13 -1.52 -2.71
C 1.61 -3.15 -0.75
O 2.75 -2.13 1.06
N 0.35 2.22 4.94
C 1.55 2.49 4.50
C 1.88 1.72 3.35
C 0.77 0.98 3.14
H -2.76 0.13 0.50
H -1.35 -2.96 -3.33
C 0.02 -0.81 -1.03
H -0.66 0.09 1.86
Si -1.08 0.72 -1.23
H 2.23 -4.03 -0.65
H 2.79 1.72 2.78
H 0.47 -3.90 -2.40
C -0.16 -1.92 -1.89
C 0.39 -0.04 2.12
C 0.63 -3.06 -1.73
N 1.28 0.06 0.97
H -0.51 2.18 0.76
H -1.86 0.66 -3.62
H -1.15 3.06 -0.61
H 0.49 -1.04 2.54
H 1.22 0.99 0.58
H -3.45 1.21 -0.72
C -2.80 0.34 -0.57
C -0.48 2.25 -0.32
H -0.82 -1.37 -3.87

Cc1ccc(O)c(O)c1, C7H8O2:

Frequencies (harmonic, cm-1): 36, 146, 213, 238, 291, 312, 356, 438, 444, 458, 509, 592, 599, 729, 735, 793, 804, 883, 931, 959, 1024, 1064, 1131, 1163, 1190, 1219, 1290, 1317, 1355, 1377, 1418, 1490, 1496, 1519, 1563, 1661, 1680, 3040, 3105, 3127, 3168, 3188, 3192, 3803, 3860
Zero-point energy: 85.6 kcal/mol
Entropy at 298.15 K (vibrations below 60 cm^-1 counted as 60): 376.4 J/(mol K)
Rotational constants (GHz): 3.168, 1.320, 0.937

17
Cc1ccc(O)c(O)c1 C7H8O2
C 0.34 0.15 1.61
C 0.48 -1.12 1.08
H 0.02 2.41 2.25
H 0.79 -1.94 1.71
H 0.33 -0.09 -3.17
O 0.58 0.47 2.92
C -0.34 0.99 -0.54
C -0.47 -0.51 -2.56
H 0.85 -0.31 3.40
H -0.66 1.82 -1.14
H 0.31 -2.33 -0.68
C 0.20 -1.33 -0.27
C -0.07 1.21 0.80
C -0.20 -0.29 -1.09
O -0.21 2.46 1.32
H -1.40 -0.03 -2.86
H -0.55 -1.57 -2.78